Calculated positions (Å) and forces (eV/Å, ±0.009), distorted molecules. Atoms in the order of the SMILES, hydrogens last

# N#CC[C@H](O)[C@H](O)B(O)O

Energy above the relaxed shape: 4.580 eV

18
positions, forces
N -2.425 -3.206 -0.442 5.192 2.037 3.079
C -1.400 -2.752 0.072 -6.196 -1.768 -4.664
C -0.245 -1.884 0.243 -0.391 -1.484 2.926
C -0.501 -0.434 -0.097 5.463 -0.324 -0.532
O -0.551 -0.309 -1.507 -5.832 -2.430 -0.147
C 0.813 0.450 0.287 1.683 -10.248 1.259
O 1.119 0.125 1.707 -6.965 -12.369 -6.418
B 0.583 1.790 -0.061 1.929 9.271 1.366
O 0.064 2.343 -1.127 -2.522 -1.729 -3.566
O 1.123 2.861 0.812 0.172 -9.209 1.318
H 0.577 -2.359 -0.260 0.525 0.231 -0.362
H -0.130 -2.103 1.343 0.840 1.154 -0.692
H -1.217 -0.051 0.522 -2.750 1.068 0.830
H -1.539 -0.869 -1.663 4.143 2.366 -0.163
H 1.707 -0.173 -0.306 -2.176 2.143 0.880
H 1.440 0.816 1.926 6.605 13.763 5.372
H -0.381 1.655 -1.744 1.149 1.540 1.424
H 1.061 3.709 0.639 -0.871 5.986 -1.910

Bond to hydrogen, length, relaxed length, force on H away from its neighbour:
C3–H11 1.074 1.091 0.469
C3–H12 1.127 1.088 -0.814
C4–H13 1.021 1.094 2.832
O5–H14 1.146 0.962 -4.704
C6–H15 1.241 1.100 -3.065
O7–H16 0.793 0.961 16.155
O9–H17 1.026 0.965 -2.388
O10–H18 0.868 0.959 6.293

# NBCCF

Energy above the relaxed shape: 0.534 eV

12
positions, forces
N -0.060 -0.375 -1.690 1.900 1.141 -2.735
B -0.825 -0.650 -0.607 0.096 -0.037 2.129
C -0.440 -0.063 0.833 -2.470 0.028 -0.088
C 0.837 0.624 0.974 2.139 -2.327 -3.277
F 0.947 1.703 0.074 0.097 -0.513 -0.089
H -0.303 -0.806 -2.602 0.554 0.746 1.074
H 0.739 0.343 -1.724 -1.951 -1.732 0.127
H -1.713 -1.423 -0.670 -0.334 -0.127 -0.251
H -0.530 -0.864 1.581 0.256 0.072 -0.171
H -1.250 0.642 1.147 0.335 -0.391 -0.270
H 1.689 -0.156 0.800 -1.124 1.596 -0.124
H 1.008 1.030 1.867 0.502 1.543 3.673

Bond to hydrogen, length, relaxed length, force on H away from its neighbour:
N1–H6 1.038 1.003 -1.384
N1–H7 1.075 1.005 -2.612
B2–H8 1.179 1.194 0.348
C3–H9 1.100 1.095 -0.190
C3–H10 1.119 1.096 -0.565
C4–H11 1.168 1.089 -1.867
C4–H12 0.996 1.090 4.009

# C=C/C=N/OC(=O)C[SiH3]

Energy above the relaxed shape: 5.532 eV

18
positions, forces
C 0.241 -3.171 -2.437 -0.497 4.216 5.507
C 0.056 -2.265 -1.348 -3.788 -4.628 -2.532
C 0.767 -1.193 -1.138 -2.571 4.148 8.421
N 0.487 -0.385 0.156 -0.386 -5.434 -6.676
O 1.375 0.582 0.005 3.194 1.683 -1.822
C 1.196 1.543 0.825 0.226 7.467 8.804
O 1.885 2.636 1.180 -1.478 -5.087 -4.073
C 0.090 1.375 1.894 -2.729 -0.864 -4.302
Si -1.705 2.352 1.115 2.297 -1.928 3.190
H -0.484 -3.769 -2.744 -2.724 -2.776 -1.083
H 1.011 -2.897 -2.995 3.317 0.395 -2.684
H -0.841 -2.194 -0.773 -0.743 -1.097 0.378
H 1.608 -1.107 -1.590 5.527 1.754 -2.838
H 0.264 1.688 2.846 1.216 1.758 2.102
H -0.125 0.325 1.997 -0.689 -0.239 -0.027
H -1.247 3.702 0.853 -0.369 0.558 0.179
H -2.815 1.951 2.123 0.734 0.825 -0.854
H -1.863 1.653 -0.076 -0.538 -0.748 -1.689

Bond to hydrogen, length, relaxed length, force on H away from its neighbour:
C1–H10 0.989 1.080 4.013
C1–H11 0.990 1.081 4.204
C2–H12 1.068 1.081 0.755
C3–H13 0.959 1.086 6.344
C8–H14 1.017 1.089 2.716
C8–H15 1.077 1.087 0.368
Si9–H16 1.449 1.474 0.371
Si9–H17 1.552 1.474 -1.293
Si9–H18 1.390 1.473 1.885

# NCC[C@H]1CO1

Energy above the relaxed shape: 7.301 eV

15
positions, forces
N -1.383 0.119 1.565 -5.929 0.725 1.679
C -0.899 -0.952 0.992 7.077 -4.036 -5.574
C -0.389 -0.442 -0.483 3.681 -6.095 -0.772
C 1.067 0.271 -0.554 -8.542 -20.382 15.772
C 1.148 1.192 -1.219 6.543 22.613 -18.738
O 0.782 1.593 -0.018 -1.140 1.092 4.124
H -0.708 0.737 1.541 3.830 4.600 -0.897
H -1.383 -0.041 2.504 -1.152 -0.504 3.486
H 0.062 -1.456 1.480 -0.998 1.232 -0.496
H -1.324 -1.877 0.733 -2.478 -0.561 0.221
H -0.003 -1.608 -1.113 -1.114 2.793 1.757
H -1.178 -0.217 -1.171 -0.311 1.230 -0.084
H 1.675 -0.321 0.029 2.002 -0.879 0.521
H 2.286 1.688 -1.287 -2.539 -1.354 -1.261
H 0.434 1.482 -2.034 1.072 -0.475 0.263

Bond to hydrogen, length, relaxed length, force on H away from its neighbour:
N1–H7 0.915 1.012 5.953
N1–H8 0.953 1.010 3.521
C2–H9 1.190 1.099 -1.531
C2–H10 1.050 1.090 1.442
C3–H11 1.380 1.092 -3.473
C3–H12 1.071 1.092 0.542
C4–H13 1.030 1.086 1.983
C5–H14 1.243 1.082 -2.795
C5–H15 1.122 1.082 -0.996

# COc1cccc(/C=C\F)c1

Energy above the relaxed shape: 5.330 eV

20
positions, forces
C 0.937 0.335 2.814 2.725 4.004 3.572
O 1.838 0.813 1.745 -2.905 -3.772 -1.522
C 1.233 0.357 0.483 2.038 2.218 0.782
C 2.063 0.632 -0.626 3.282 0.563 9.252
C 1.575 0.440 -1.738 -3.131 -0.456 -14.453
C 0.272 0.017 -2.156 0.166 -0.269 6.371
C -0.616 -0.312 -0.979 5.698 2.224 -4.671
C -1.824 -0.738 -1.378 -8.233 -1.691 5.764
C -3.021 -0.974 -0.374 5.830 1.939 -16.434
F -2.909 -1.050 0.760 1.420 -0.588 13.752
C -0.063 -0.021 0.247 -0.635 -0.859 2.647
H 0.229 1.157 2.856 -1.109 -0.741 -0.072
H 0.588 -0.661 3.072 0.128 -0.303 -1.476
H 1.532 0.629 3.805 -0.779 -0.775 -1.972
H 3.093 0.906 -0.458 -0.055 0.245 0.042
H 2.166 0.737 -2.737 -0.663 -0.683 2.408
H -0.094 -0.036 -3.126 -0.221 -0.118 -1.558
H -2.143 -0.690 -2.365 -0.372 -0.108 -1.560
H -3.857 -1.337 -0.804 -3.085 -0.958 -1.340
H -0.705 -0.217 1.084 -0.099 0.127 0.468

Bond to hydrogen, length, relaxed length, force on H away from its neighbour:
C1–H12 1.086 1.092 0.159
C1–H13 1.086 1.091 -0.114
C1–H14 1.193 1.084 -2.218
C4–H15 1.079 1.079 0.016
C5–H16 1.198 1.081 -2.504
C6–H17 1.038 1.082 1.540
C8–H18 1.038 1.083 1.592
C9–H19 1.008 1.079 3.476
C11–H20 1.073 1.076 0.401

# CN(C)[C@H]1C=C(C#N)C1

Energy above the relaxed shape: 3.296 eV

19
positions, forces
C 1.804 0.469 1.021 3.310 -15.886 -1.392
N 1.025 -0.069 -0.007 1.249 2.674 -5.241
C 1.580 0.698 -1.229 1.430 -0.171 -1.315
C -0.322 0.378 0.077 -1.014 -3.808 0.287
C -1.242 -0.103 -1.011 -2.283 -0.438 -1.779
C -2.033 -0.811 -0.137 -0.256 -1.913 -1.948
C -3.160 -1.756 -0.236 4.852 4.279 -0.095
N -4.126 -2.310 -0.352 -4.187 -2.837 -0.368
C -1.181 -0.673 1.024 2.864 2.089 1.849
H 2.862 -0.097 0.912 -1.951 2.107 0.265
H 1.791 1.311 1.262 0.078 13.430 2.709
H 1.405 -0.098 1.806 -0.259 -0.472 2.280
H 1.599 1.842 -1.153 -0.511 -1.318 0.438
H 2.709 0.480 -1.461 -2.122 -0.140 0.763
H 1.017 0.451 -2.157 0.344 0.058 0.717
H -0.433 1.398 0.209 -0.245 2.257 0.943
H -1.393 0.136 -2.155 0.477 -0.474 2.531
H -0.478 -1.504 1.405 -1.416 1.067 -0.871
H -1.571 -0.090 1.860 -0.361 -0.504 0.225

Bond to hydrogen, length, relaxed length, force on H away from its neighbour:
C1–H10 1.205 1.088 -2.727
C1–H11 0.876 1.101 13.654
C1–H12 1.047 1.088 2.063
C3–H13 1.147 1.101 -1.294
C3–H14 1.173 1.089 -2.167
C3–H15 1.113 1.089 -0.785
C4–H16 1.034 1.104 2.372
C5–H17 1.178 1.079 -2.614
C9–H18 1.153 1.088 -1.920
C9–H19 1.091 1.088 0.032

# C#CC[C@H]1N[C@H]1C(=C)C

Energy above the relaxed shape: 0.485 eV

20
positions, forces
C -0.293 0.004 -3.258 0.392 -0.145 -0.796
C -0.868 -0.139 -2.206 -0.334 0.248 0.416
C -1.589 -0.199 -0.902 3.009 -0.286 -0.801
C -1.169 0.907 -0.011 -1.229 3.865 -1.524
N -1.435 0.761 1.394 0.289 -1.469 0.365
C -0.056 0.868 0.928 1.599 -0.009 0.743
C 0.847 -0.328 1.031 0.273 1.031 -0.546
C 0.540 -1.402 1.711 -1.068 -2.142 1.049
C 2.144 -0.221 0.298 -1.065 0.713 -2.193
H 0.212 0.046 -4.222 -0.447 0.014 0.917
H -1.280 -1.102 -0.411 -0.209 -0.701 0.207
H -2.604 -0.188 -1.077 -2.260 -0.036 -0.199
H -1.403 1.975 -0.445 0.531 -2.112 0.697
H -1.729 1.594 1.835 -0.352 0.972 0.327
H 0.496 1.808 1.151 -0.617 -0.556 -0.396
H -0.448 -1.483 2.211 0.862 0.073 -0.293
H 1.197 -2.302 1.724 -0.530 0.916 0.057
H 2.689 0.642 0.610 0.520 0.598 0.378
H 1.938 -0.030 -0.822 0.303 -0.463 1.551
H 2.744 -1.097 0.409 0.336 -0.512 0.041

Bond to hydrogen, length, relaxed length, force on H away from its neighbour:
C1–H10 1.089 1.061 -1.018
C3–H11 1.073 1.089 0.624
C3–H12 1.030 1.091 2.260
C4–H13 1.176 1.083 -2.280
N5–H14 0.987 1.012 1.071
C6–H15 1.113 1.086 -0.855
C8–H16 1.110 1.081 -0.904
C8–H17 1.114 1.082 -1.052
C9–H18 1.067 1.091 0.860
C9–H19 1.155 1.092 -1.635
C9–H20 1.068 1.087 0.613

# CC(=O)OC[C@H](N)CF

Energy above the relaxed shape: 8.361 eV

19
positions, forces
C -0.847 -3.052 -0.471 -1.495 1.024 1.737
C -0.394 -1.664 -1.007 0.820 -4.184 9.008
O -0.665 -1.290 -2.012 -1.721 4.107 -8.990
O 0.360 -1.011 -0.046 -2.130 -6.080 2.893
C 0.997 0.080 -0.202 -2.443 6.752 -8.425
C -0.085 1.395 -0.130 4.066 -12.047 8.398
N 0.260 2.540 -0.418 6.838 12.068 0.251
C -0.350 1.116 1.432 6.274 23.072 -10.269
F 0.788 1.834 2.221 -1.778 -2.074 -1.497
H 0.128 -3.459 -0.205 -0.426 -1.141 -0.351
H -1.594 -3.546 -1.171 1.818 0.391 0.508
H -1.454 -3.026 0.539 1.389 0.498 -1.785
H 1.127 0.209 -1.322 0.682 -0.283 0.436
H 1.907 0.333 0.138 2.999 -0.082 2.567
H -0.922 1.017 -0.414 -5.290 -2.098 -3.161
H 0.629 2.801 -1.301 -0.736 -0.585 -1.551
H 1.231 2.918 0.116 -3.613 -1.543 -0.752
H -0.689 0.537 1.910 -7.121 -15.715 10.868
H -1.209 2.028 1.566 1.869 -2.077 0.113

Bond to hydrogen, length, relaxed length, force on H away from its neighbour:
C1–H10 1.090 1.087 -0.041
C1–H11 1.137 1.084 -1.678
C1–H12 1.179 1.089 -2.234
C5–H13 1.135 1.088 -0.384
C5–H14 1.004 1.087 3.567
C6–H15 0.961 1.092 6.365
N7–H16 0.992 1.012 0.953
N7–H17 1.171 1.012 -3.837
C8–H18 0.824 1.089 20.282
C8–H19 1.260 1.087 -2.766